# Conformers, calculated (isolated molecules, atoms numbered as in the SMILES, hydrogens last, machine-learned potential, ±0.4 kJ/mol)

## COc1cc2ccncc2cc1OC

conformer	shape	relative energy (kJ/mol)
1	C1-O2-C3-C4 0°; C11-C12-O13-C14 -1°	0.0
2	C1-O2-C3-C4 -2°; C11-C12-O13-C14 -110°	10.3
3	C1-O2-C3-C4 111°; C11-C12-O13-C14 2°	11.3

## CC(=O)OCBr

conformer	shape	relative energy (kJ/mol)
1	C1-C2-O4-C5 -180°; C2-O4-C5-Br6 -180°	0.0
2	C1-C2-O4-C5 -5°; C2-O4-C5-Br6 -81°	18.3

## C[S@](=O)/C=C/OCC=O

conformer	shape	relative energy (kJ/mol)
1	C1-S2-C4-C5 118°; C4-C5-O6-C7 2°; C5-O6-C7-C8 69°; O6-C7-C8-O9 -159°	0.0
2	C1-S2-C4-C5 117°; C4-C5-O6-C7 0°; C5-O6-C7-C8 -71°; O6-C7-C8-O9 161°	0.5
3	C1-S2-C4-C5 117°; C4-C5-O6-C7 0°; C5-O6-C7-C8 179°; O6-C7-C8-O9 -179°	1.2
4	C1-S2-C4-C5 -126°; C4-C5-O6-C7 2°; C5-O6-C7-C8 -76°; O6-C7-C8-O9 2°	5.3
5	C1-S2-C4-C5 113°; C4-C5-O6-C7 173°; C5-O6-C7-C8 -72°; O6-C7-C8-O9 5°	7.7

## C[S@](=O)[C@@H](Cl)CCCl

conformer	shape	relative energy (kJ/mol)
1	C1-S2-C4-Cl5 54°; S2-C4-C6-C7 175°; C4-C6-C7-Cl8 -61°	0.0
2	C1-S2-C4-Cl5 -67°; S2-C4-C6-C7 169°; C4-C6-C7-Cl8 -61°	0.8
3	C1-S2-C4-Cl5 52°; S2-C4-C6-C7 60°; C4-C6-C7-Cl8 59°	2.8
4	C1-S2-C4-Cl5 -68°; S2-C4-C6-C7 73°; C4-C6-C7-Cl8 66°	6.7
5	C1-S2-C4-Cl5 59°; S2-C4-C6-C7 -66°; C4-C6-C7-Cl8 -177°	8.1

## O=C(O[C@H]1CSC[C@@H]1C(=O)O)c1ncn[nH]1

conformer	shape	relative energy (kJ/mol)
1	O1-C2-O3-C4 0°; C2-O3-C4-C5 78°; C7-C8-C9-O10 -126°; C8-C9-O11-H23 180°; O1-C2-C12-N13 179°	0.0
2	O1-C2-O3-C4 1°; C2-O3-C4-C5 163°; C7-C8-C9-O10 -124°; C8-C9-O11-H23 180°; O1-C2-C12-N13 178°	1.4
3	O1-C2-O3-C4 -3°; C2-O3-C4-C5 82°; C7-C8-C9-O10 -91°; C8-C9-O11-H23 -178°; O1-C2-C12-N13 -179°	4.0
4	O1-C2-O3-C4 0°; C2-O3-C4-C5 79°; C7-C8-C9-O10 38°; C8-C9-O11-H23 -178°; O1-C2-C12-N13 179°	4.7
5	O1-C2-O3-C4 1°; C2-O3-C4-C5 165°; C7-C8-C9-O10 -124°; C8-C9-O11-H23 179°; O1-C2-C12-N13 -1°	6.9